# Enthalpies of homolysis, calculated (gas phase, 298.15 K, from a machine-learned potential, ±0.4 kcal/mol)

## CC(=O)OCSCCl

| bond | radicals formed | enthalpy of homolysis (kcal/mol) |
| --- | --- | --- |
| C-O | C[C]=O + [O]CSCCl | 98.9 |
| C-H | [CH2]C(=O)OCSCCl + [H] | 98.5 |
| C-H | CC(=O)O[CH]SCCl + [H] | 95.9 |
| C-H | CC(=O)OCS[CH]Cl + [H] | 94.9 |
| C-C | [CH3] + O=[C]OCSCCl | 94.8 |
| C-O | CC([O])=O + [CH2]SCCl | 82.0 |
| C-Cl | [CH2]SCOC(C)=O + [Cl] | 76.9 |
| C-S | [CH2]OC(C)=O + [S]CCl | 74.2 |
| C-S | CC(=O)OC[S] + [CH2]Cl | 71.3 |

## FC1CCCCC1

| bond | radicals formed | enthalpy of homolysis (kcal/mol) |
| --- | --- | --- |
| C-F | [F] + [CH]1CCCCC1 | 115.6 |
| C-H | FC1[CH]CCCC1 + [H] | 100.2 |
| C-H | FC1CC[CH]CC1 + [H] | 99.3 |
| C-H | FC1C[CH]CCC1 + [H] | 99.0 |
| C-H | F[C]1CCCCC1 + [H] | 98.3 |